Conformers (calculated, gas phase, atoms numbered as in the SMILES, hydrogens last, ±0.004 eV)

COc1cc(N)ccc1F:

conformer: shape, energy above the lowest (eV)
1: C1-O2-C3-C4 -2°; C4-C5-N6-H15 -30°, 0.000
2: C1-O2-C3-C4 -178°; C4-C5-N6-H15 -27°, 0.079

COc1cc(/N=C(\N)c2nnns2)cnc1C(F)F:

1: C1-O2-C3-C4 0°; C4-C5-N6-C7 128°; N6-C7-N8-H24 -7°; N6-C7-C9-N10 178°; N15-C16-C17-F18 120°, 0.000
2: C1-O2-C3-C4 -1°; C4-C5-N6-C7 -120°; N6-C7-N8-H24 -4°; N6-C7-C9-N10 -180°; N15-C16-C17-F18 121°, 0.000
3: C1-O2-C3-C4 1°; C4-C5-N6-C7 85°; N6-C7-N8-H24 11°; N6-C7-C9-N10 -179°; N15-C16-C17-F18 120°, 0.016
4: C1-O2-C3-C4 -1°; C4-C5-N6-C7 -121°; N6-C7-N8-H24 -178°; N6-C7-C9-N10 180°; N15-C16-C17-F18 -77°, 0.055
5: C1-O2-C3-C4 -1°; C4-C5-N6-C7 -128°; N6-C7-N8-H24 3°; N6-C7-C9-N10 -178°; N15-C16-C17-F18 -60°, 0.056

COc1cc(/N=C\C(=C\C(C)C)[C@@]2(C)CNCS2)nnc1N:

1: C1-O2-C3-C4 1°; C4-C5-N6-C7 129°; N6-C7-C8-C9 -58°; C8-C9-C10-C11 -106°; C7-C8-C13-C14 -171°, 0.000
2: C1-O2-C3-C4 -1°; C4-C5-N6-C7 81°; N6-C7-C8-C9 -99°; C8-C9-C10-C11 -116°; C7-C8-C13-C14 -114°, 0.031
3: C1-O2-C3-C4 0°; C4-C5-N6-C7 -83°; N6-C7-C8-C9 -52°; C8-C9-C10-C11 135°; C7-C8-C13-C14 -174°, 0.100
4: C1-O2-C3-C4 -1°; C4-C5-N6-C7 -127°; N6-C7-C8-C9 52°; C8-C9-C10-C11 98°; C7-C8-C13-C14 53°, 0.170
5: C1-O2-C3-C4 98°; C4-C5-N6-C7 130°; N6-C7-C8-C9 -57°; C8-C9-C10-C11 -106°; C7-C8-C13-C14 -172°, 0.170

COc1cc(/N=C/C=C\c2ccsn2)c(/N=C/[C@@H]2CN2)c(OC)c1:

1: C1-O2-C3-C4 179°; C4-C5-N6-C7 39°; N6-C7-C8-C9 178°; C8-C9-C10-C11 177°; C5-C15-N16-C17 49°; hydrogen bond N20-H···N16 2.26 Å, 0.000
2: C1-O2-C3-C4 180°; C4-C5-N6-C7 -126°; N6-C7-C8-C9 177°; C8-C9-C10-C11 -177°; C5-C15-N16-C17 57°; hydrogen bond N20-H···N16 2.27 Å, 0.013
3: C1-O2-C3-C4 -180°; C4-C5-N6-C7 132°; N6-C7-C8-C9 -172°; C8-C9-C10-C11 32°; C5-C15-N16-C17 -68°; hydrogen bond N20-H···N16 2.22 Å, 0.023
4: C1-O2-C3-C4 0°; C4-C5-N6-C7 138°; N6-C7-C8-C9 -169°; C8-C9-C10-C11 -35°; C5-C15-N16-C17 -69°; hydrogen bond N20-H···N16 2.26 Å, 0.048
5: C1-O2-C3-C4 -1°; C4-C5-N6-C7 39°; N6-C7-C8-C9 177°; C8-C9-C10-C11 177°; C5-C15-N16-C17 -63°; hydrogen bond N20-H···N16 2.26 Å, 0.074

COc1cc(/N=C\C=C/c2ccsn2)c(/N=C\[C@@H]2CN2)c(OC)c1:

1: C1-O2-C3-C4 -179°; C4-C5-N6-C7 -120°; N6-C7-C8-C9 -151°; C8-C9-C10-C11 27°; C5-C15-N16-C17 -128°, 0.000
2: C1-O2-C3-C4 180°; C4-C5-N6-C7 112°; N6-C7-C8-C9 179°; C8-C9-C10-C11 -175°; C5-C15-N16-C17 -69°, 0.042
3: C1-O2-C3-C4 1°; C4-C5-N6-C7 63°; N6-C7-C8-C9 174°; C8-C9-C10-C11 165°; C5-C15-N16-C17 66°, 0.086
4: C1-O2-C3-C4 1°; C4-C5-N6-C7 112°; N6-C7-C8-C9 -180°; C8-C9-C10-C11 -174°; C5-C15-N16-C17 -72°, 0.123